**Isomers (computed, gas phase, 298.15 K)**

**C19H34N2OS2 (±1 kcal/mol)**

isomer: ΔH relative to the lowest isomer listed (kcal/mol)
- C1CSCS[C@H](C[C@H]2CC[C@]34CCCC[C@H]3NCOCC[C@@H]4N2)C1: 0.0
- CN/C(=C/[C@H]1CCN[C@H](C)[C@H]2CCCC[C@H]2[C@@H]1OC)[C@H]1CSCS1: 15.8

**C7H9NO2 (±0.2 kcal/mol)**

- N#C[C@H]1CCC(=O)[C@H](O)C1: 0.0
- N#C[C@H]1CCC(=O)[C@@H](O)C1: 0.7

**C12H23NO2S (±0.3 kcal/mol)**

- CS[C@]12CCCC[C@H]1OC[C@H](C)[C@H](NO)C2: 0.0
- CS[C@]12CCCC[C@H]1OC[C@H](C)[C@@H](NO)C2: 1.7
- CS[C@]12CCCC[C@H]1OC[C@@H](C)[C@H](NO)C2: 1.9
- CS[C@]12CCCC[C@H]1OC[C@@H](C)[C@@H](NO)C2: 2.3

**C7H9NO5 (±0.6 kcal/mol)**

- O=C(O)[C@H]1CCN(C(=O)O)C(=O)C1: 0.0
- CC(=O)O[C@H]1CC(=O)N(C(=O)O)C1: 5.1
- COC(=O)[C@H]1CC(=O)N(C(=O)O)C1: 9.9
- COC(=O)N1C[C@H](C(=O)O)CC1=O: 16.7